## Computed conformers of N[C@H]1CC[C@H](O)C[C@H]1S[C@H]1CCCC1(C(=O)O)C(=O)O (isolated molecules, atoms numbered as in the SMILES, hydrogens last, ±0.1 kcal/mol)

conformer: shape | energy above the lowest (kcal/mol)
- 1: H21-N1-C2-C3 165°; C4-C5-O6-H29 175°; C7-C8-S9-C10 -128°; C8-S9-C10-C11 157°; C13-C14-C15-O16 -99°; N1 on C2 equatorial; O6 on C5 equatorial; S9 on C8 axial; hydrogen bond O20-H···N1 1.79 Å | 0.00
- 2: H21-N1-C2-C3 66°; C4-C5-O6-H29 -154°; C7-C8-S9-C10 -75°; C8-S9-C10-C11 169°; C13-C14-C15-O16 -118°; N1 on C2 axial; O6 on C5 axial; S9 on C8 equatorial; hydrogen bond O6-H···O16 2.14 Å | 2.65
- 3: H21-N1-C2-C3 174°; C4-C5-O6-H29 177°; C7-C8-S9-C10 -99°; C8-S9-C10-C11 147°; C13-C14-C15-O16 -57°; N1 on C2 equatorial; O6 on C5 equatorial; S9 on C8 axial; hydrogen bond O17-H···O19 1.67 Å | 3.19
- 4: H21-N1-C2-C3 58°; C4-C5-O6-H29 57°; C7-C8-S9-C10 -163°; C8-S9-C10-C11 123°; C13-C14-C15-O16 -117°; N1 on C2 axial; O6 on C5 axial; S9 on C8 equatorial | 3.58
- 5: H21-N1-C2-C3 59°; C4-C5-O6-H29 -177°; C7-C8-S9-C10 -80°; C8-S9-C10-C11 172°; C13-C14-C15-O16 84°; N1 on C2 axial; O6 on C5 axial; S9 on C8 equatorial | 6.45